A distorted molecule, calculated positions (Å) and forces (kcal/mol/Å, ±0.2). Atoms in the order of the SMILES, hydrogens last

## O=C1[C@H]([SiH3])CC[C@@H]1c1ccncc1

Energy above the relaxed shape: 11.5 kcal/mol

{"atoms": ["O", "C", "C", "Si", "C", "C", "C", "C", "C", "C", "N", "C", "C", "H", "H", "H", "H", "H", "H", "H", "H", "H", "H", "H", "H", "H"],
 "positions": [[0.573, -0.711, -2.144], [-0.055, 0.039, -1.498], [-0.255, 1.516, -1.779], [1.418, 2.393, -1.636], [-1.303, 2.009, -0.807], [-1.113, 1.096, 0.427], [-0.89, -0.26, -0.201], [-0.21, -1.268, 0.684], [-0.882, -2.433, 1.072], [-0.219, -3.303, 1.961], [1.021, -3.129, 2.39], [1.722, -2.094, 1.956], [1.103, -1.127, 1.112], [-0.543, 1.631, -2.843], [1.868, 2.271, -0.229], [2.408, 1.86, -2.585], [1.18, 3.854, -1.919], [-1.206, 3.041, -0.545], [-2.321, 1.846, -1.239], [-0.258, 1.4, 1.002], [-1.951, 1.086, 1.058], [-1.82, -0.72, -0.591], [-1.868, -2.621, 0.837], [-0.709, -4.18, 2.31], [2.656, -1.964, 2.302], [1.719, -0.25, 0.786]],
 "forces": [[33.0, -43.9, -29.5], [-48.8, 48.8, 43.1], [12.4, 2.6, -28.8], [-8.7, 15.3, 1.5], [-18.8, -15.7, 5.1], [0.5, 1.6, -36.0], [23.1, -24.9, -8.8], [-9.4, -15.2, -4.8], [59.8, 5.6, 36.3], [-7.5, 19.7, -23.4], [14.2, -18.4, 12.5], [-106.5, 23.9, -47.7], [39.1, 11.2, 4.7], [2.9, -1.6, 10.6], [2.9, -0.7, -2.3], [-0.5, -1.6, 1.7], [2.8, -11.3, 2.2], [-0.2, 16.3, 1.6], [15.2, 4.1, 8.8], [11.9, 2.3, 5.1], [-26.2, 2.7, 20.8], [4.2, 9.7, 6.4], [-44.1, -7.1, -16.4], [-8.8, -12.2, 6.1], [72.9, 7.3, 24.3], [-15.6, -18.5, 7.1]]}